## Computed conformers (isolated molecules, atoms numbered as in the SMILES, hydrogens last, ±0.4 kJ/mol)

### C=C[C@H](S)N/C=C\C(N)=O

conformer: shape, relative energy (kJ/mol)
- 1: C1-C2-C3-S4 123°; C2-C3-S4-H15 -47°; C2-C3-N5-C6 -90°; C3-N5-C6-C7 164°; C6-C7-C8-N9 -178°; hydrogen bond N5-H···O10 1.91 Å, 0.00
- 2: C1-C2-C3-S4 -109°; C2-C3-S4-H15 -64°; C2-C3-N5-C6 -167°; C3-N5-C6-C7 -164°; C6-C7-C8-N9 178°; hydrogen bond N5-H···O10 1.90 Å, 2.71
- 3: C1-C2-C3-S4 -114°; C2-C3-S4-H15 -62°; C2-C3-N5-C6 -180°; C3-N5-C6-C7 165°; C6-C7-C8-N9 -179°; hydrogen bond N5-H···O10 1.91 Å, 3.19
- 4: C1-C2-C3-S4 -114°; C2-C3-S4-H15 -173°; C2-C3-N5-C6 -84°; C3-N5-C6-C7 165°; C6-C7-C8-N9 -178°; hydrogen bond N5-H···O10 1.93 Å, 4.26
- 5: C1-C2-C3-S4 -111°; C2-C3-S4-H15 -176°; C2-C3-N5-C6 65°; C3-N5-C6-C7 -163°; C6-C7-C8-N9 178°; hydrogen bond N5-H···O10 1.90 Å, 5.01

### C=C[C@H](S)N/C=C\C=O

- 1: C1-C2-C3-S4 123°; C2-C3-S4-H14 170°; C2-C3-N5-C6 -97°; C3-N5-C6-C7 171°; C6-C7-C8-O9 1°; hydrogen bond N5-H···O9 1.91 Å, 0.00
- 2: C1-C2-C3-S4 -6°; C2-C3-S4-H14 -63°; C2-C3-N5-C6 -155°; C3-N5-C6-C7 -169°; C6-C7-C8-O9 -2°; hydrogen bond N5-H···O9 1.90 Å, 2.40
- 3: C1-C2-C3-S4 126°; C2-C3-S4-H14 51°; C2-C3-N5-C6 -145°; C3-N5-C6-C7 -174°; C6-C7-C8-O9 -1°; hydrogen bond N5-H···O9 1.89 Å, 3.91
- 4: C1-C2-C3-S4 -5°; C2-C3-S4-H14 -65°; C2-C3-N5-C6 47°; C3-N5-C6-C7 167°; C6-C7-C8-O9 2°; hydrogen bond N5-H···O9 1.90 Å, 3.99
- 5: C1-C2-C3-S4 -115°; C2-C3-S4-H14 -176°; C2-C3-N5-C6 -92°; C3-N5-C6-C7 174°; C6-C7-C8-O9 1°; hydrogen bond N5-H···O9 1.90 Å, 4.45

### C=C[C@H](S)N/C=C/CC(C)=O

- 1: C1-C2-C3-S4 134°; C2-C3-S4-H16 176°; C2-C3-N5-C6 -172°; C3-N5-C6-C7 18°; C6-C7-C8-C9 119°, 0.00
- 2: C1-C2-C3-S4 115°; C2-C3-S4-H16 -50°; C2-C3-N5-C6 -82°; C3-N5-C6-C7 16°; C6-C7-C8-C9 -103°, 4.93
- 3: C1-C2-C3-S4 6°; C2-C3-S4-H16 -175°; C2-C3-N5-C6 -166°; C3-N5-C6-C7 14°; C6-C7-C8-C9 -113°, 5.50
- 4: C1-C2-C3-S4 -108°; C2-C3-S4-H16 -51°; C2-C3-N5-C6 -80°; C3-N5-C6-C7 12°; C6-C7-C8-C9 -113°, 9.61
- 5: C1-C2-C3-S4 141°; C2-C3-S4-H16 -53°; C2-C3-N5-C6 72°; C3-N5-C6-C7 147°; C6-C7-C8-C9 115°, 10.97